Reaction enthalpies from bond strengths (computed, gas phase, 298.15 K, bond dissociation enthalpies in kJ/mol, machine-learned potential, ±2 kJ/mol):

O=C(C=CCCl)CCc1ccccc1 + chloromethane, CCl -> CC(=O)CCc1ccccc1 + ClC=CCCl; broken C-C in O=C(C=CCCl)CCc1ccccc1 404.3, C-Cl in chloromethane, CCl 349.7; formed C-C in CC(=O)CCc1ccccc1 353.9, C-Cl in ClC=CCCl 398.0; ΔH 754.0 - 751.9 = 2.1 kJ/mol

CC(=O)NC1C=COC=C1 + water, O -> methanol, CO + O=CNC1C=COC=C1; broken C-C in CC(=O)NC1C=COC=C1 367.4, O-H in water, O 496.4; formed C-O in methanol, CO 384.1, C-H in O=CNC1C=COC=C1 391.6; ΔH 863.8 - 775.7 = 88.1 kJ/mol

Cc1ccc(CC=N)cc1 + chlorine, ClCl -> Cc1ccc(C(Cl)C=N)cc1 + hydrogen chloride, Cl; broken C-H in Cc1ccc(CC=N)cc1 339.6, Cl-Cl in chlorine, ClCl 242.0; formed C-Cl in Cc1ccc(C(Cl)C=N)cc1 268.8, H-Cl in hydrogen chloride, Cl 431.1; ΔH 581.6 - 699.9 = -118.3 kJ/mol